Computed reaction enthalpies from bond strengths (isolated molecules, 298.15 K, bond dissociation enthalpies in kcal/mol, ±0.4 kcal/mol)

CC#CC=CC(F)(F)F + Br → CC#CC=CBr + FC(F)F
Broken: C-C in CC#CC=CC(F)(F)F 111.0, Br-H in Br 87.2
Formed: C-Br in CC#CC=CBr 82.3, C-H in FC(F)F 106.6
ΔH = 198.2 - 188.9 = 9.3 kcal/mol

CC#CC=CCO + Cl → OCC=CC#CCCl + [H][H]
Broken: C-H in CC#CC=CCO 87.7, Cl-H in Cl 103.0
Formed: C-Cl in OCC=CC#CCCl 66.5, H-H in [H][H] 104.1
ΔH = 190.7 - 170.6 = 20.1 kcal/mol

CC#CC=CN + [H][H] → C#CC + C=CN
Broken: C-C in CC#CC=CN 142.3, H-H in [H][H] 104.1
Formed: C-H in C#CC 133.4, C-H in C=CN 112.8
ΔH = 246.4 - 246.2 = 0.2 kcal/mol

CC#CC=CO + [H][H] → O + C=CC#CC
Broken: O-C in CC#CC=CO 114.9, H-H in [H][H] 104.1
Formed: O-H in O 118.6, C-H in C=CC#CC 112.9
ΔH = 219.0 - 231.5 = -12.5 kcal/mol